Conformers, computed (gas phase, atoms numbered as in the SMILES, hydrogens last, ±0.1 kcal/mol):

C[S@@](=O)CC(=O)/C=C(/O)c1ccc(F)cc1

{"conformer": "1", "shape": "C1-S2-C4-C5 -46°; S2-C4-C5-O6 109°; C4-C5-C7-C8 173°; C7-C8-O9-H23 7°; C7-C8-C10-C11 38°", "relative_energy_kcal_per_mol": 0.00}
{"conformer": "2", "shape": "C1-S2-C4-C5 -72°; S2-C4-C5-O6 80°; C4-C5-C7-C8 154°; C7-C8-O9-H23 167°; C7-C8-C10-C11 132°", "relative_energy_kcal_per_mol": 0.50}
{"conformer": "3", "shape": "C1-S2-C4-C5 -53°; S2-C4-C5-O6 93°; C4-C5-C7-C8 -14°; C7-C8-O9-H23 174°; C7-C8-C10-C11 111°", "relative_energy_kcal_per_mol": 1.36}
{"conformer": "4", "shape": "C1-S2-C4-C5 -50°; S2-C4-C5-O6 102°; C4-C5-C7-C8 180°; C7-C8-O9-H23 -171°; C7-C8-C10-C11 -130°", "relative_energy_kcal_per_mol": 1.51}

C=CCC#CCC(N)=O

{"conformer": "1", "shape": "C1-C2-C3-C4 4°; C5-C6-C7-N8 5°; C6-C7-N8-H17 0°", "relative_energy_kcal_per_mol": 0.00}
{"conformer": "2", "shape": "C1-C2-C3-C4 0°; C5-C6-C7-N8 0°; C6-C7-N8-H17 179°", "relative_energy_kcal_per_mol": 0.43}
{"conformer": "3", "shape": "C1-C2-C3-C4 118°; C5-C6-C7-N8 -4°; C6-C7-N8-H17 1°", "relative_energy_kcal_per_mol": 0.58}
{"conformer": "4", "shape": "C1-C2-C3-C4 124°; C5-C6-C7-N8 3°; C6-C7-N8-H17 179°", "relative_energy_kcal_per_mol": 0.77}

COC(=O)[C@@H](C)O[C@]12CCC[C@@H]1[C@@H](O)C[C@@H]2C(C)(C)C

{"conformer": "1", "shape": "C1-O2-C3-O4 0°; O2-C3-C5-C6 -71°; C3-C5-O7-C8 84°; C5-O7-C8-C9 -38°; C12-C13-O14-H36 -175°", "relative_energy_kcal_per_mol": 0.00}
{"conformer": "2", "shape": "C1-O2-C3-O4 0°; O2-C3-C5-C6 82°; C3-C5-O7-C8 105°; C5-O7-C8-C9 37°; C12-C13-O14-H36 -171°", "relative_energy_kcal_per_mol": 0.49}
{"conformer": "3", "shape": "C1-O2-C3-O4 1°; O2-C3-C5-C6 95°; C3-C5-O7-C8 83°; C5-O7-C8-C9 -40°; C12-C13-O14-H36 55°", "relative_energy_kcal_per_mol": 0.58}
{"conformer": "4", "shape": "C1-O2-C3-O4 1°; O2-C3-C5-C6 -94°; C3-C5-O7-C8 109°; C5-O7-C8-C9 32°; C12-C13-O14-H36 -176°", "relative_energy_kcal_per_mol": 1.17}

CCc1nsnc1NCc1cc(C(C)=O)ccc1C

{"conformer": "1", "shape": "C1-C2-C3-N4 102°; N6-C7-N8-C9 17°; C7-N8-C9-C10 -177°; N8-C9-C10-C11 -100°; C11-C12-C13-C14 -178°", "relative_energy_kcal_per_mol": 0.00}
{"conformer": "2", "shape": "C1-C2-C3-N4 -99°; N6-C7-N8-C9 17°; C7-N8-C9-C10 -178°; N8-C9-C10-C11 -99°; C11-C12-C13-C14 -178°", "relative_energy_kcal_per_mol": 0.11}
{"conformer": "3", "shape": "C1-C2-C3-N4 1°; N6-C7-N8-C9 21°; C7-N8-C9-C10 73°; N8-C9-C10-C11 -95°; C11-C12-C13-C14 1°", "relative_energy_kcal_per_mol": 0.18}
{"conformer": "4", "shape": "C1-C2-C3-N4 99°; N6-C7-N8-C9 -14°; C7-N8-C9-C10 176°; N8-C9-C10-C11 102°; C11-C12-C13-C14 0°", "relative_energy_kcal_per_mol": 0.43}
{"conformer": "5", "shape": "C1-C2-C3-N4 0°; N6-C7-N8-C9 13°; C7-N8-C9-C10 122°; N8-C9-C10-C11 109°; C11-C12-C13-C14 180°", "relative_energy_kcal_per_mol": 0.48}

C#CCNC(=S)Nc1ccc([N+](=O)[O-])cc1

{"conformer": "1", "shape": "C2-C3-N4-C5 -176°; C3-N4-C5-S6 3°; N4-C5-N7-C8 -7°; C5-N7-C8-C9 145°; C10-C11-N12-O13 -179°", "relative_energy_kcal_per_mol": 0.00}
{"conformer": "2", "shape": "C2-C3-N4-C5 86°; C3-N4-C5-S6 9°; N4-C5-N7-C8 -8°; C5-N7-C8-C9 -37°; C10-C11-N12-O13 2°", "relative_energy_kcal_per_mol": 1.22}
{"conformer": "3", "shape": "C2-C3-N4-C5 74°; C3-N4-C5-S6 168°; N4-C5-N7-C8 178°; C5-N7-C8-C9 148°; C10-C11-N12-O13 1°", "relative_energy_kcal_per_mol": 1.96}
{"conformer": "4", "shape": "C2-C3-N4-C5 179°; C3-N4-C5-S6 -2°; N4-C5-N7-C8 -179°; C5-N7-C8-C9 -144°; C10-C11-N12-O13 179°", "relative_energy_kcal_per_mol": 2.05}

CN[C@@H]1CCC[C@@H]2C[C@@H]3CCCC[C@@H]3C[C@@H]21

{"conformer": "1", "shape": "C1-N2-C3-C4 -73°", "relative_energy_kcal_per_mol": 0.00}
{"conformer": "2", "shape": "C1-N2-C3-C4 -178°", "relative_energy_kcal_per_mol": 0.11}
{"conformer": "3", "shape": "C1-N2-C3-C4 -73°", "relative_energy_kcal_per_mol": 0.13}
{"conformer": "4", "shape": "C1-N2-C3-C4 -65°", "relative_energy_kcal_per_mol": 2.70}
{"conformer": "5", "shape": "C1-N2-C3-C4 -137°", "relative_energy_kcal_per_mol": 3.01}